Isomers, calculated (isolated molecules, 298.15 K):

C8H8O6 (±3 kJ/mol):

| isomer | ΔH relative to the lowest isomer listed (kJ/mol) |
| --- | --- |
| COC(=O)c1oc(CO)cc1C(=O)O | 0.0 |
| CC(=O)Oc1cc(O)oc1OC(C)=O | 51.3 |

C12H22O2 (±3 kJ/mol):

| isomer | ΔH relative to the lowest isomer listed (kJ/mol) |
| --- | --- |
| CC(C)OC(=O)C[C@H](C)C1CCCC1 | 0.0 |
| OCC[C@H]1CC[C@H](CO)[C@H]2CCC[C@H]12 | 62.4 |
| CC[C@H](O)[C@H]1C[C@@H]2CCC[C@@H]2[C@H]1OC | 83.2 |
| CCO[C@H]1C[C@@H](O)CC[C@H]2CCC[C@H]21 | 85.0 |
| OCCOCC1C[C@H]2CCCC[C@@H]2C1 | 88.0 |

C12H11NO2 (±1 kJ/mol):

| isomer | ΔH relative to the lowest isomer listed (kJ/mol) |
| --- | --- |
| C=C(CO/C=C/C#N)Oc1ccccc1 | 0.0 |
| C=C(CO/C=C\C#N)Oc1ccccc1 | 0.6 |

C11H11NO3 (±1 kJ/mol):

| isomer | ΔH relative to the lowest isomer listed (kJ/mol) |
| --- | --- |
| COc1ccc(/C=N/C(=O)CC=O)cc1 | 0.0 |
| COc1ccc(/C=N\C(=O)CC=O)cc1 | 13.0 |

C12H6BrClFN3O (±3 kJ/mol):

| isomer | ΔH relative to the lowest isomer listed (kJ/mol) |
| --- | --- |
| N#Cc1ccnc(Br)c1[C@H](O)c1c(F)cncc1Cl | 0.0 |
| O=Cc1cc(/C(Br)=C\c2cncc(F)n2)cnc1Cl | 4.9 |

C11H19NS (±1 kJ/mol):

| isomer | ΔH relative to the lowest isomer listed (kJ/mol) |
| --- | --- |
| C1CC[C@]23CNCS[C@H]2CC[C@@H]3C1 | 0.0 |
| C1CC[C@]23CNCS[C@@H]2CC[C@@H]3C1 | 4.5 |
| C1CC[C@]23CNCS[C@H]2CC[C@H]3C1 | 8.4 |
| C1CC[C@]23CNCS[C@@H]2CC[C@H]3C1 | 93.6 |

C7H11N3 (±0.8 kJ/mol):

| isomer | ΔH relative to the lowest isomer listed (kJ/mol) |
| --- | --- |
| N#C[C@]12CNC[C@H]1CCN2 | 0.0 |
| N#C[C@]12CNC[C@@H]1CCN2 | 48.9 |

C5H5NO2S (±1.7 kJ/mol):

| isomer | ΔH relative to the lowest isomer listed (kJ/mol) |
| --- | --- |
| Nc1cscc1C(=O)O | 0.0 |
| O=C(O)c1ccc(S)[nH]1 | 5.8 |
| NC(=O)c1cscc1O | 6.0 |
| Nc1ccc(C(=O)O)s1 | 14.9 |
| O=C(O)Cc1cncs1 | 24.4 |
| NC(=O)c1ccc(O)s1 | 40.9 |
| NC(=O)c1ccc(S)o1 | 72.6 |
| NC(=O)c1cocc1S | 74.0 |
| CC(=O)c1cc(S)on1 | 210.5 |
| CSc1cc(C=O)no1 | 244.9 |
| Cc1cscc1[N+](=O)[O-] | 330.6 |
| Sc1cc([C@H]2CO2)no1 | 333.7 |